Interaction energies (computed, gas phase, molecules kept rigid in the shapes that they have in contact, zero with the same shapes far apart, from a machine-learned potential, ±0.004 eV):

CC(C)[C@@H]1C=N1 and CSC, C···S:

distance (Å)  interaction energy (eV)
3.16          -0.098
3.36          -0.187
3.56          -0.208
3.76          -0.196
3.96          -0.172
4.26          -0.133
4.56          -0.099
5.06          -0.061
5.56          -0.038
6.56          -0.017
7.56          -0.009
9.56          -0.003

NCC1CCC1 and C=C, N···C:

distance (Å)  interaction energy (eV)
3.25          -0.052
3.45          -0.098
3.65          -0.109
3.85          -0.102
4.05          -0.090
4.35          -0.069
4.65          -0.051
5.15          -0.030
5.65          -0.018
6.65          -0.008
7.65          -0.004
9.65          -0.001

CNC(=O)CCl and ClC(Cl)Cl, C···Cl:

distance (Å)  interaction energy (eV)
3.00          -0.132
3.20          -0.280
3.40          -0.314
3.60          -0.296
3.80          -0.259
4.10          -0.199
4.40          -0.147
4.90          -0.089
5.40          -0.055
6.40          -0.024
7.40          -0.012
9.40          -0.004

CP(C)[C@@H](O)S and CC, S···C:

distance (Å)  interaction energy (eV)
3.55          -0.049
3.75          -0.097
3.95          -0.108
4.15          -0.101
4.35          -0.088
4.65          -0.067
4.95          -0.048
5.45          -0.027
5.95          -0.016
6.95          -0.006
7.95          -0.003
9.95          -0.001

C=C(C)/C=N/N and CNC, N···N:

distance (Å)  interaction energy (eV)
2.57          -0.104
2.77          -0.269
2.97          -0.306
3.17          -0.286
3.37          -0.246
3.67          -0.183
3.97          -0.132
4.47          -0.076
4.97          -0.045
5.97          -0.017
6.97          -0.008
8.97          -0.002

O=[N+]([O-])/C=C/P and FC(F)F, O···C:

distance (Å)  interaction energy (eV)
2.79          -0.089
2.99          -0.167
3.19          -0.184
3.39          -0.174
3.59          -0.155
3.89          -0.124
4.19          -0.097
4.69          -0.065
5.19          -0.045
6.19          -0.025
7.19          -0.015
9.19          -0.007